**Computed conformers (gas phase, atoms numbered as in the SMILES, hydrogens last, machine-learned potential, ±0.1 kcal/mol)**

C[S@](=O)/C=C\C=C\Br:

conformer	shape	energy above the lowest (kcal/mol)
1	C1-S2-C4-C5 122°; C4-C5-C6-C7 -179°	0.00
2	C1-S2-C4-C5 -116°; C4-C5-C6-C7 177°	0.32
3	C1-S2-C4-C5 -162°; C4-C5-C6-C7 -38°	2.80
4	C1-S2-C4-C5 -116°; C4-C5-C6-C7 36°	3.40

C[S@](=O)/C=C/C=C/C1CC1:

conformer	shape	energy above the lowest (kcal/mol)
1	C1-S2-C4-C5 117°; C4-C5-C6-C7 178°; C6-C7-C8-C9 -88°	0.00
2	C1-S2-C4-C5 119°; C4-C5-C6-C7 -179°; C6-C7-C8-C9 88°	0.02
3	C1-S2-C4-C5 -121°; C4-C5-C6-C7 -180°; C6-C7-C8-C9 15°	1.30
4	C1-S2-C4-C5 -122°; C4-C5-C6-C7 180°; C6-C7-C8-C9 -16°	1.36
5	C1-S2-C4-C5 -122°; C4-C5-C6-C7 -180°; C6-C7-C8-C9 57°	1.49

C[S@](=O)/C=C/C=C\[C@H]1CO1:

conformer	shape	energy above the lowest (kcal/mol)
1	C1-S2-C4-C5 117°; C4-C5-C6-C7 179°; C6-C7-C8-C9 147°	0.00
2	C1-S2-C4-C5 -120°; C4-C5-C6-C7 -176°; C6-C7-C8-C9 147°	2.06
3	C1-S2-C4-C5 118°; C4-C5-C6-C7 -39°; C6-C7-C8-C9 139°	2.69

C[S@](=O)/C=C\C=C/[C@H]1CO1:

conformer	shape	energy above the lowest (kcal/mol)
1	C1-S2-C4-C5 -117°; C4-C5-C6-C7 178°; C6-C7-C8-C9 150°	0.00
2	C1-S2-C4-C5 -114°; C4-C5-C6-C7 175°; C6-C7-C8-C9 -82°	0.76
3	C1-S2-C4-C5 123°; C4-C5-C6-C7 -178°; C6-C7-C8-C9 -83°	0.83